Car cut from gold, Au64, calculated

Root-mean-square spreads of the atoms along three axes (Å): as cut 5.0 × 3.8 × 2.1, relaxed 3.6 × 2.8 × 2.4

Energy released: 34.7 eV, error not measured


Ring cut from gold, Au52

Root-mean-square spreads of the atoms along three axes (Å): as cut 4.9 × 4.5 × 1.4, relaxed 3.3 × 3.1 × 1.7

Energy released: 24.2 eV, error not measured


Six-legged bug cut from silicon, H68Si62, heated, 1.5 ps at each temperature

| temperature (K) | bonds left from before heating | pieces | outcome |
| --- | --- | --- | --- |
| 300 | 100% | 1 | holds its shape |
| 700 | 100% | 1 | holds its shape |
| 1100 | 100% | 1 | holds its shape |
| 1600 | 100% | 1 | holds its shape |
| 2200 | 100% | 1 | holds its shape |


Spider cut from table salt, Na13Cl13, heated, 1.5 ps at each temperature

| temperature (K) | bonds left from before heating | pieces | outcome |
| --- | --- | --- | --- |
| 300 | 100% | 1 | bends but holds |
| 700 | 93% | 1 | bends but holds |
| 1100 | 89% | 1 | bends but holds |
| 1600 | 70% | 1 | rearranges |
| 2200 | 34% | 1 | loses its order |

Relaxed (Å):
Na (-3.45, -6.02, 1.46); Cl (-4.59, -7.63, 3.08); Cl (-3.16, -3.98, 3.22); Na (-4.43, -5.68, 4.62); Na (-2.08, -2.69, 1.21); Cl (-2.37, -0.07, 0.80); Na (-2.39, 0.47, -1.88); Cl (-3.49, 2.74, -1.74); Na (-2.26, 2.67, 0.46); Na (1.62, -1.91, -1.85); Cl (0.69, -2.60, 0.83); Na (2.70, -2.26, 2.51); Cl (0.23, 0.26, -1.96); Na (0.27, 0.15, 0.87); Cl (2.40, 0.32, 2.64); Cl (0.37, 2.87, 0.67); Na (0.49, -4.93, -0.53); Cl (-2.08, -4.87, -0.42); Cl (2.62, -4.36, -1.89); Na (4.62, -3.00, -0.86); Cl (3.81, -0.54, -1.46); Na (2.33, 1.86, -1.25); Cl (4.29, 2.75, 0.35); Na (2.48, 2.91, 2.16); Cl (5.11, -2.40, 1.61); Na (4.65, 0.20, 0.98)


Spider cut from table salt, Na17Cl17

Root-mean-square spreads of the atoms along three axes (Å): as cut 4.6 × 4.2 × 1.3, relaxed 4.3 × 2.4 × 1.4

Energy released: 25.0 eV, ±2%

As cut (Å):
Na (-8.25, -2.72, -0.02); Na (-8.24, 2.75, 0.04); Cl (-5.49, -2.76, 0.02); Cl (-5.52, 2.75, 0.01); Na (-2.75, -8.26, -0.01); Cl (-2.79, -5.51, 0.00); Na (-2.75, -2.76, -0.00); Na (-2.77, -0.02, -2.78); Cl (-2.76, -0.02, -0.01); Na (-2.76, 2.74, -0.00); Cl (-2.75, 5.55, 0.02); Na (-2.76, 8.23, -0.02); Na (-0.01, -2.75, -2.74); Cl (0.01, -2.75, 0.02); Cl (0.00, 0.02, -2.77); Na (-0.01, 0.01, 0.00); Na (-0.03, 2.73, -2.74); Cl (-0.03, 2.77, 0.01); Na (2.75, -8.24, 0.00); Cl (2.76, -5.53, -0.03); Na (2.71, -2.75, -0.01); Na (2.77, 0.01, -2.77); Cl (2.78, -0.02, -0.00); Na (2.77, 2.76, 0.01); Cl (2.72, 5.48, -0.01); Cl (2.72, 8.25, -2.73); Na (2.75, 8.24, -0.01); Cl (5.49, -2.74, -0.00); Cl (5.52, 2.74, -0.01); Cl (8.24, -2.74, -2.74); Na (8.23, -2.74, -0.01); Cl (8.26, -2.76, 2.78); Cl (8.24, 2.74, -2.77); Na (8.25, 2.76, -0.00)

Relaxed (Å):
Na -2.02 -5.02 -1.53
Na -3.06 6.72 1.12
Cl -1.88 -2.48 -2.13
Cl -3.88 4.43 1.46
Na 0.38 -4.91 1.14
Cl -2.28 -4.88 1.04
Na -2.14 -2.27 0.60
Na -1.71 0.21 -2.13
Cl -2.09 0.36 0.52
Na -2.13 2.97 0.28
Cl -1.68 2.92 -2.48
Na -1.19 5.48 -2.63
Na 0.91 -2.71 -1.74
Cl 0.53 -2.27 1.02
Cl 0.98 0.06 -2.06
Na 0.62 0.42 0.71
Na 1.09 2.75 -2.24
Cl 0.66 3.19 0.48
Na 2.60 -6.95 -0.83
Cl 0.54 -5.48 -1.54
Na 3.15 -2.40 1.18
Na 3.61 0.04 -1.49
Cl 3.33 0.32 1.19
Na 3.38 2.97 0.70
Cl 1.42 5.40 -2.79
Cl -1.16 7.06 -0.53
Na 1.16 5.83 -0.06
Cl 3.73 -2.57 -1.45
Cl 3.88 2.58 -1.97
Cl 4.89 -7.12 -1.84
Na 4.93 -4.82 -0.85
Cl 3.10 -5.14 1.21
Cl 3.71 5.61 0.47
Na 3.93 5.17 -2.06


Stick-man cut from silver, Ag30

Root-mean-square spreads of the atoms along three axes (Å): as cut 7.3 × 2.1 × 1.1, relaxed 3.0 × 2.0 × 1.7

Energy released: 14.7 eV, error not measured